**Tautomeric equilibria, calculated (gas phase, 298.15 K, ±0.02 eV)**

| tautomer A | tautomer B | ΔH (A to B) (eV) | ΔG (A to B) (eV) |
| --- | --- | --- | --- |
| OC(O)=C1NC1c1ccco1 | O=C(O)C1NC1c1ccco1 | -1.754 | -1.714 |
| C=C(O)Nc1cccc(CCN)c1 | CC(=O)Nc1cccc(CCN)c1 | -1.054 | -1.077 |
| CC(O)=Nc1cccc(CCN)c1 | CC(=O)Nc1cccc(CCN)c1 | -0.434 | -0.452 |
| C=CC(C#N)SCC=S | C=CC(C#N)SC=CS | -0.113 | -0.105 |